**Enthalpies of homolysis of FCCSSCC1CC1 (computed, isolated molecules, 298.15 K, from a machine-learned potential, ±0.5 kcal/mol)**

bond: radicals formed; enthalpy of homolysis (kcal/mol)
C-S: FCCS[S] + [CH2]C1CC1; 57.4
C-S: [CH2]CF + [S]SCC1CC1; 59.7
S-S: FCC[S] + [S]CC1CC1; 66.2
C-C: [CH2]F + [CH2]SSCC1CC1; 86.2
C-H: FCCSS[CH]C1CC1 + hydrogen atom, [H]; 92.8
C-H: FC[CH]SSCC1CC1 + hydrogen atom, [H]; 93.7
C-C: [CH2]SSCCF + [CH]1CC1; 93.7
C-H: F[CH]CSSCC1CC1 + hydrogen atom, [H]; 98.6
C-H: FCCSSC[C]1CC1 + hydrogen atom, [H]; 106.7
C-H: FCCSSCC1[CH]C1 + hydrogen atom, [H]; 108.8
C-F: fluorine atom, [F] + [CH2]CSSCC1CC1; 111.8